## Conformers, calculated (gas phase, atoms numbered as in the SMILES, hydrogens last, ±0.1 kcal/mol)

### O=C(O)[C@@H]1C[C@H](S)CCC1=O

| conformer | shape | relative energy (kcal/mol) |
| --- | --- | --- |
| 1 | O1-C2-O3-H12 180°; O1-C2-C4-C5 -54°; C5-C6-S7-H17 57°; hydrogen bond O3-H···O11 1.71 Å | 0.00 |
| 2 | O1-C2-O3-H12 4°; O1-C2-C4-C5 26°; C5-C6-S7-H17 -60° | 0.19 |
| 3 | O1-C2-O3-H12 179°; O1-C2-C4-C5 -53°; C5-C6-S7-H17 -179°; hydrogen bond O3-H···O11 1.71 Å | 0.38 |
| 4 | O1-C2-O3-H12 4°; O1-C2-C4-C5 25°; C5-C6-S7-H17 -180° | 0.64 |
| 5 | O1-C2-O3-H12 -3°; O1-C2-C4-C5 -138°; C5-C6-S7-H17 -62° | 0.97 |

### O=C(O)[C@@H]1CCC(=O)[C@@H](CO)C1

| conformer | shape | relative energy (kcal/mol) |
| --- | --- | --- |
| 1 | O1-C2-O3-H13 0°; O1-C2-C4-C5 124°; C7-C9-C10-O11 61°; C9-C10-O11-H22 -70°; hydrogen bond O11-H···O8 2.17 Å | 0.00 |
| 2 | O1-C2-O3-H13 0°; O1-C2-C4-C5 -3°; C7-C9-C10-O11 -61°; C9-C10-O11-H22 66°; hydrogen bond O11-H···O8 2.13 Å | 0.16 |
| 3 | O1-C2-O3-H13 -1°; O1-C2-C4-C5 112°; C7-C9-C10-O11 -64°; C9-C10-O11-H22 62°; hydrogen bond O11-H···O8 2.08 Å | 3.37 |
| 4 | O1-C2-O3-H13 1°; O1-C2-C4-C5 26°; C7-C9-C10-O11 -64°; C9-C10-O11-H22 61°; hydrogen bond O11-H···O8 2.07 Å | 3.68 |
| 5 | O1-C2-O3-H13 -1°; O1-C2-C4-C5 109°; C7-C9-C10-O11 65°; C9-C10-O11-H22 -176° | 3.95 |

### O=C(O)[C@@H]1CCC(=O)[C@H](CO)C1

| conformer | shape | relative energy (kcal/mol) |
| --- | --- | --- |
| 1 | O1-C2-O3-H13 0°; O1-C2-C4-C5 109°; C7-C9-C10-O11 62°; C9-C10-O11-H22 -66°; hydrogen bond O11-H···O8 2.14 Å | 0.00 |
| 2 | O1-C2-O3-H13 0°; O1-C2-C4-C5 14°; C7-C9-C10-O11 62°; C9-C10-O11-H22 -67°; hydrogen bond O11-H···O8 2.13 Å | 0.01 |
| 3 | O1-C2-O3-H13 1°; O1-C2-C4-C5 10°; C7-C9-C10-O11 -62°; C9-C10-O11-H22 69°; hydrogen bond O11-H···O8 2.17 Å | 0.10 |
| 4 | O1-C2-O3-H13 0°; O1-C2-C4-C5 -114°; C7-C9-C10-O11 63°; C9-C10-O11-H22 -67°; hydrogen bond O11-H···O8 2.14 Å | 0.71 |
| 5 | O1-C2-O3-H13 1°; O1-C2-C4-C5 20°; C7-C9-C10-O11 176°; C9-C10-O11-H22 -179° | 2.27 |